Molecules relaxed and distorted: calculated positions (pm); atoms in the order of the SMILES, hydrogens last

# C[S@@](=O)/C=C\[C@H](C=O)C(=O)O

Relaxed:
C1: at (116.7, 270.9, -22.3)
S2: at (110.6, 128.2, -131.1)
O3: at (194.3, 22.5, -66.0)
C4: at (-60.2, 90.6, -105.5)
C5: at (-111.6, -21.5, -54.7)
C6: at (-39.8, -140.3, 2.9)
C7: at (-126.5, -264.7, -4.3)
O8: at (-230.9, -269.8, -64.3)
C9: at (-5.5, -115.7, 150.4)
O10: at (-74.4, -159.6, 238.6)
O11: at (102.2, -41.7, 173.5)
H12: at (47.3, 346.3, -58.9)
H13: at (218.6, 308.5, -26.2)
H14: at (90.7, 239.1, 78.5)
H15: at (-125.1, 168.4, -143.9)
H16: at (-219.5, -29.4, -52.4)
H17: at (52.8, -160.4, -51.4)
H18: at (-86.3, -352.4, 48.5)
H19: at (146.5, -18.9, 88.2)

72 zJ higher:
C1: at (116.7, 270.9, -22.3)
S2: at (110.6, 128.2, -131.1)
O3: at (194.3, 22.5, -66.0)
C4: at (-60.2, 90.6, -105.5)
C5: at (-111.6, -21.5, -54.7)
C6: at (-39.8, -140.3, 2.9)
C7: at (-126.5, -264.7, -4.3)
O8: at (-230.9, -269.8, -64.3)
C9: at (-5.5, -115.7, 150.4)
O10: at (-81.2, -164.1, 247.4)
O11: at (102.2, -41.7, 173.5)
H12: at (47.3, 346.3, -58.9)
H13: at (218.6, 308.5, -26.2)
H14: at (90.7, 239.1, 78.5)
H15: at (-125.1, 168.4, -143.9)
H16: at (-219.5, -29.4, -52.4)
H17: at (52.8, -160.4, -51.4)
H18: at (-86.3, -352.4, 48.5)
H19: at (146.5, -18.9, 88.2)

# C=C(C)CO/C=C/[N+](=O)[O-]

Relaxed:
C1: at (162.6, 49.4, -237.9)
C2: at (62.5, -13.6, -176.3)
C3: at (-8.8, -132.0, -233.9)
C4: at (13.4, 35.3, -43.9)
O5: at (26.0, -71.7, 51.0)
C6: at (-17.7, -46.9, 174.0)
C7: at (-71.8, 67.4, 218.1)
N8: at (-113.9, 75.4, 355.7)
O9: at (-99.1, -21.6, 428.9)
O10: at (-163.1, 182.1, 390.5)
H11: at (197.0, 17.9, -335.4)
H12: at (212.0, 134.3, -192.6)
H13: at (-114.9, -110.1, -247.5)
H14: at (33.5, -160.1, -330.1)
H15: at (-2.0, -217.3, -166.4)
H16: at (-92.3, 63.3, -49.5)
H17: at (71.4, 121.0, -9.1)
H18: at (-5.7, -130.7, 241.1)
H19: at (-89.3, 158.1, 163.3)

349 zJ higher:
C1: at (170.2, 48.8, -244.7)
C2: at (67.2, -5.4, -176.8)
C3: at (-13.0, -132.7, -245.5)
C4: at (7.0, 34.4, -45.8)
O5: at (27.2, -71.9, 44.6)
C6: at (-6.9, -48.0, 176.5)
C7: at (-64.0, 70.9, 215.0)
N8: at (-115.8, 73.6, 348.4)
O9: at (-100.2, -28.4, 438.4)
O10: at (-163.9, 181.5, 390.4)
H11: at (188.5, 17.8, -340.3)
H12: at (213.8, 127.4, -187.0)
H13: at (-121.5, -113.6, -247.7)
H14: at (38.9, -148.4, -334.0)
H15: at (4.1, -220.4, -156.2)
H16: at (-102.1, 60.0, -45.9)
H17: at (76.8, 120.8, -10.4)
H18: at (-2.6, -134.5, 244.9)
H19: at (-99.1, 164.6, 169.2)

# OCOCOCc1ccncc1

230 zJ higher:
O1: at (-205.8, 146.1, 37.9)
C2: at (-151.7, 261.9, 93.7)
O3: at (-20.5, 289.5, 49.6)
C4: at (76.6, 214.9, 116.8)
O5: at (65.8, 76.8, 93.1)
C6: at (98.0, 42.9, -42.1)
C7: at (57.6, -99.6, -64.4)
C8: at (118.8, -208.6, -31.9)
C9: at (93.9, -335.2, -42.4)
N10: at (-22.4, -366.1, -100.4)
C11: at (-98.9, -264.2, -140.3)
C12: at (-63.8, -130.6, -124.7)
H13: at (-156.3, 71.6, 73.5)
H14: at (-151.4, 256.6, 203.2)
H15: at (-213.1, 344.6, 59.9)
H16: at (66.4, 226.2, 224.9)
H17: at (172.9, 253.0, 82.4)
H18: at (44.1, 108.7, -110.2)
H19: at (205.6, 55.9, -57.3)
H20: at (233.0, -186.4, 25.6)
H21: at (154.7, -418.8, -10.4)
H22: at (-192.7, -290.9, -187.3)
H23: at (-130.1, -52.0, -158.6)

Relaxed:
O1: at (-205.8, 146.1, 37.9)
C2: at (-151.7, 261.9, 93.7)
O3: at (-20.5, 289.5, 49.6)
C4: at (76.6, 214.9, 116.8)
O5: at (65.8, 76.8, 93.1)
C6: at (98.0, 42.9, -42.1)
C7: at (57.6, -99.6, -64.4)
C8: at (137.9, -205.0, -22.3)
C9: at (93.9, -335.2, -42.4)
N10: at (-22.4, -366.1, -100.4)
C11: at (-98.9, -264.2, -140.3)
C12: at (-63.8, -130.6, -124.7)
H13: at (-156.3, 71.6, 73.5)
H14: at (-151.4, 256.6, 203.2)
H15: at (-213.1, 344.6, 59.9)
H16: at (66.4, 226.2, 224.9)
H17: at (172.9, 253.0, 82.4)
H18: at (44.1, 108.7, -110.2)
H19: at (205.6, 55.9, -57.3)
H20: at (233.0, -186.4, 25.6)
H21: at (154.7, -418.8, -10.4)
H22: at (-192.7, -290.9, -187.3)
H23: at (-130.1, -52.0, -158.6)

# NC(=O)CC(=O)C(=O)C[C@@H]1CO1

Relaxed:
N1: at (-85.0, 101.4, -313.2)
C2: at (-28.2, 54.5, -199.9)
O3: at (23.6, 126.9, -116.7)
C4: at (-27.4, -96.1, -183.1)
C5: at (0.6, -127.0, -38.0)
O6: at (91.3, -197.3, -0.4)
C7: at (-99.6, -67.9, 62.0)
O8: at (-212.3, -46.2, 23.5)
C9: at (-50.8, -43.8, 201.9)
C10: at (41.9, 75.5, 205.1)
C11: at (185.9, 59.6, 189.7)
O12: at (127.5, 83.1, 318.7)
H13: at (-92.4, 200.8, -324.5)
H14: at (-139.3, 41.8, -372.6)
H15: at (51.6, -139.9, -243.9)
H16: at (-123.3, -139.0, -212.0)
H17: at (-137.2, -26.9, 265.8)
H18: at (4.7, -131.1, 236.3)
H19: at (-2.2, 170.0, 175.7)
H20: at (244.1, 141.8, 150.3)
H21: at (226.3, -39.8, 175.4)

96 zJ higher:
N1: at (-85.0, 101.4, -313.2)
C2: at (-28.2, 54.5, -199.9)
O3: at (23.6, 126.9, -116.7)
C4: at (-27.4, -96.1, -183.1)
C5: at (0.6, -127.0, -38.0)
O6: at (91.3, -197.3, -0.4)
C7: at (-99.6, -67.9, 62.0)
O8: at (-212.3, -46.2, 23.5)
C9: at (-61.2, -41.8, 209.6)
C10: at (41.9, 75.5, 205.1)
C11: at (185.9, 59.6, 189.7)
O12: at (127.5, 83.1, 318.7)
H13: at (-92.4, 200.8, -324.5)
H14: at (-139.3, 41.8, -372.6)
H15: at (51.6, -139.9, -243.9)
H16: at (-123.3, -139.0, -212.0)
H17: at (-137.2, -26.9, 265.8)
H18: at (4.7, -131.1, 236.3)
H19: at (-2.2, 170.0, 175.7)
H20: at (244.1, 141.8, 150.3)
H21: at (226.3, -39.8, 175.4)